## Reaction enthalpies from bond strengths (calculated, gas phase, 298.15 K, bond dissociation enthalpies in kcal/mol, ±0.6 kcal/mol)

O=C(NC(Br)C(=O)O)c1ccccc1 + C -> CNC(=O)c1ccccc1 + O=C(O)CBr
Broken: N-C in O=C(NC(Br)C(=O)O)c1ccccc1 89.3, C-H in C 104.7
Formed: N-C in CNC(=O)c1ccccc1 93.2, C-H in O=C(O)CBr 92.6
ΔH = 194.0 - 185.8 = 8.2 kcal/mol

CCC(N)CC(=O)OC + O -> CCC(N)O + COC(C)=O
Broken: C-C in CCC(N)CC(=O)OC 81.0, O-H in O 118.6
Formed: C-O in CCC(N)O 94.7, C-H in COC(C)=O 98.5
ΔH = 199.6 - 193.2 = 6.4 kcal/mol

Cc1c[nH]c(=O)nc1N + Cl -> Nc1nc(=O)[nH]cc1Cl + C
Broken: C-C in Cc1c[nH]c(=O)nc1N 107.0, Cl-H in Cl 103.0
Formed: C-Cl in Nc1nc(=O)[nH]cc1Cl 98.1, C-H in C 104.7
ΔH = 210.0 - 202.8 = 7.2 kcal/mol

CC(C)(C)CC=Cc1cccc(CN)c1 + CCl -> CC=Cc1cccc(CN)c1 + CC(C)(C)CCl
Broken: C-C in CC(C)(C)CC=Cc1cccc(CN)c1 102.5, C-Cl in CCl 83.6
Formed: C-C in CC=Cc1cccc(CN)c1 102.4, C-Cl in CC(C)(C)CCl 86.1
ΔH = 186.1 - 188.5 = -2.4 kcal/mol